# Effects of one substituent, computed (gas phase, 298.15 K, ±2 kJ/mol)

## Addition of methanol to the carbonyl group with CO

| substituent | molecule | product | reaction enthalpy (kJ/mol) |
| --- | --- | --- | --- |
| amino | CC(C)CC(N)CC=O | COC(O)CC(N)CC(C)C | -61 |
| nitro | CC(C)CC(CC=O)[N+](=O)[O-] | COC(O)CC(CC(C)C)[N+](=O)[O-] | -61 |
| 4-fluorophenyl | CC(C)CC(CC=O)c1ccc(F)cc1 | COC(O)CC(CC(C)C)c1ccc(F)cc1 | -49 |
| methyl | CC(C)CC(C)CC=O | COC(O)CC(C)CC(C)C | -49 |
| H | CC(C)CCCC=O | COC(O)CCCC(C)C | -48 |
| benzyl | CC(C)CC(CC=O)Cc1ccccc1 | COC(O)CC(Cc1ccccc1)CC(C)C | -46 |

## Bond dissociation enthalpy

| substituent | molecule | product | bond dissociation enthalpy (kJ/mol) |
| --- | --- | --- | --- |
| benzyl | c1ccc(CC2CCCCN2)cc1 | [CH]1CCC(Cc2ccccc2)NC1 + [H] | 417 |
| hydroxy | OC1CCCCN1 | OC1CC[CH]CN1 + [H] | 418 |
| H | C1CCNCC1 | [CH]1CCCNC1 + [H] | 419 |
| fluoro | FC1CCCCN1 | FC1CC[CH]CN1 + [H] | 420 |
| methyl | CC1CCCCN1 | CC1CC[CH]CN1 + [H] | 420 |
| ethyl | CCC1CCCCN1 | CCC1CC[CH]CN1 + [H] | 420 |
| acetyl | CC(=O)C1CCCCN1 | CC(=O)C1CC[CH]CN1 + [H] | 421 |
| cyano | N#CC1CCCCN1 | N#CC1CC[CH]CN1 + [H] | 421 |

| substituent | molecule | product | bond dissociation enthalpy (kJ/mol) |
| --- | --- | --- | --- |
| trimethylsilyl | CCCC(C(=O)O)[Si](C)(C)C | CC[CH]C(C(=O)O)[Si](C)(C)C + [H] | 412 |
| isopropyl | CCCC(C(=O)O)C(C)C | CC[CH]C(C(=O)O)C(C)C + [H] | 412 |
| H | CCCCC(=O)O | CC[CH]CC(=O)O + [H] | 416 |
| 4-cyanophenyl | CCCC(C(=O)O)c1ccc(C#N)cc1 | CC[CH]C(C(=O)O)c1ccc(C#N)cc1 + [H] | 418 |
| methyl | CCCC(C)C(=O)O | CC[CH]C(C)C(=O)O + [H] | 418 |
| hydroxy | CCCC(O)C(=O)O | CC[CH]C(O)C(=O)O + [H] | 421 |